## Electron affinities of radicals (computed, gas phase, 298.15 K, ±0.5 kcal/mol)

radical: anion; electron affinity (kcal/mol)
- C=C(C)C1=N[N]C(C2CC2)=C1: C=C(C)c1cc(C2CC2)[n-]n1; 61.9
- C=C(C)C1=N[N]C(B(O)O)=C1: C=C(C)c1cc(B(O)O)[n-]n1; 72.6
- C=C(C)c1cc(B([O])O)[nH]n1: C=C(C)c1cc(B([O-])O)[nH]n1; 87.5